## Computed conformers (isolated molecules, atoms numbered as in the SMILES, hydrogens last, from a machine-learned potential, ±0.1 kcal/mol)

### S=C(Cc1ccccc1)OCc1cccs1

| conformer | shape | ΔE (kcal/mol) |
| --- | --- | --- |
| 1 | S1-C2-C3-C4 -92°; C2-C3-C4-C5 99°; S1-C2-O10-C11 12°; C2-O10-C11-C12 87°; O10-C11-C12-C13 -96° | 0.00 |
| 2 | S1-C2-C3-C4 -101°; C2-C3-C4-C5 92°; S1-C2-O10-C11 4°; C2-O10-C11-C12 177°; O10-C11-C12-C13 114° | 0.08 |
| 3 | S1-C2-C3-C4 -102°; C2-C3-C4-C5 95°; S1-C2-O10-C11 5°; C2-O10-C11-C12 175°; O10-C11-C12-C13 115° | 0.09 |
| 4 | S1-C2-C3-C4 98°; C2-C3-C4-C5 83°; S1-C2-O10-C11 -3°; C2-O10-C11-C12 179°; O10-C11-C12-C13 -105° | 0.16 |
| 5 | S1-C2-C3-C4 -104°; C2-C3-C4-C5 88°; S1-C2-O10-C11 -1°; C2-O10-C11-C12 -90°; O10-C11-C12-C13 104° | 0.64 |

### CN(/C=C/CCl)C[N+](=O)[O-]

| conformer | shape | ΔE (kcal/mol) |
| --- | --- | --- |
| 1 | C1-N2-C3-C4 5°; C3-C4-C5-Cl6 -112°; C1-N2-C7-N8 73°; N2-C7-N8-O9 3° | 0.00 |
| 2 | C1-N2-C3-C4 5°; C3-C4-C5-Cl6 -109°; C1-N2-C7-N8 74°; N2-C7-N8-O9 96° | 1.13 |
| 3 | C1-N2-C3-C4 -154°; C3-C4-C5-Cl6 -113°; C1-N2-C7-N8 81°; N2-C7-N8-O9 162° | 1.30 |
| 4 | C1-N2-C3-C4 7°; C3-C4-C5-Cl6 116°; C1-N2-C7-N8 74°; N2-C7-N8-O9 98° | 1.69 |
| 5 | C1-N2-C3-C4 -7°; C3-C4-C5-Cl6 -117°; C1-N2-C7-N8 -76°; N2-C7-N8-O9 -111° | 1.70 |